Computed tautomeric equilibria (isolated molecules, 298.15 K, ±2 kJ/mol)

| tautomer A | tautomer B | ΔH (A to B) (kJ/mol) | ΔG (A to B) (kJ/mol) | B at equilibrium (%) |
| --- | --- | --- | --- | --- |
| CC(O)=NC=CC1CC1P(C)C | CC(=O)NC=CC1CC1P(C)C | -54.5 | -57.4 | >99 |
| CC(=O)N=CCC1CC1P(C)C | CC(=O)NC=CC1CC1P(C)C | -33.8 | -33.3 | >99 |
| C=C(O)N=CCC1CC1P(C)C | CC(=O)NC=CC1CC1P(C)C | -96.5 | -99.9 | >99 |
| C=C(O)NC=CC1CC1P(C)C | CC(=O)NC=CC1CC1P(C)C | -111.3 | -110.1 | >99 |